Computed isomers (isolated molecules, 298.15 K)

C6H6O3 (±0.018 eV):

isomer: relative enthalpy (eV)
- CC(=O)CC(=C=O)C=O: 0.000
- O=CC1=C[C@@H]1CC(=O)O: 1.429

C14H20FN3O (±0.013 eV):

- O/N=C/[C@@H]1CCCC[C@H]1CCCc1ncc(F)cn1: 0.000
- O/N=C/[C@@H]1CCCC[C@@H]1CCCc1ncc(F)cn1: 0.009
- O/N=C\[C@@H]1CCCC[C@H]1CCCc1ncc(F)cn1: 0.028
- O/N=C\[C@@H]1CCCC[C@@H]1CCCc1ncc(F)cn1: 0.092

C2HF3N4S (±0.02 eV):

- FC(F)(F)Nc1nnsn1: 0.000
- FC(F)(F)Nc1nnns1: 0.612
- FC(F)(F)n1nnnc1S: 1.118

C10H19FSi (±0.02 eV):

- C[Si](C)(C)[C@@H]1C=CCC[C@H]1CF: 0.000
- C[Si](C)(C)[C@@H]1CCC=C[C@H]1CF: 0.068

C7H14O3S2 (±0.01 eV):

- CS[C@@H]1CCC[C@@H](S(C)(=O)=O)O1: 0.000
- CS[C@@H]1CCC[C@H](S(C)(=O)=O)O1: 0.049

C7H12O2 (±0.018 eV):

- CC[C@@H]1C[C@H](C)C(=O)O1: 0.000
- CC[C@@H]1C[C@H](C)OC1=O: 0.003
- CC(C)C(=O)CCC=O: 0.713

C11H12 (±0.02 eV):

- C=Cc1cccc(/C=C/C)c1: 0.000
- C=Cc1cccc(C(=C)C)c1: 0.016
- C=Cc1cccc(C2CC2)c1: 0.426
- C#Cc1cccc(CCC)c1: 0.642

C14H19NO7S (±0.014 eV):

- CO[C@@H]1CC[C@@H](S(=O)(=O)c2coc(C(=O)CCC(N)=O)c2O)C1: 0.000
- CO[C@@H]1CC[C@H](S(=O)(=O)c2coc(C(=O)CCC(N)=O)c2O)C1: 0.008